## Vibrations of FC(F)(F)[C@@H]1C[C@H]2[C@@H]3CCC[C@@H]3CCO[C@H]2C1, C13H19F3O (computed, gas phase, harmonic)

Harmonic vibrations (cm^-1): 40, 54, 70, 88, 153, 184, 212, 238, 274, 278, 282, 301, 330, 371, 404, 414, 458, 531, 543, 560, 576, 592, 604, 629, 674, 751, 791, 812, 849, 861, 879, 898, 903, 938, 954, 960, 964, 987, 999, 1008, 1036, 1042, 1077, 1081, 1104, 1107, 1129, 1146, 1172, 1178, 1189, 1195, 1206, 1209, 1221, 1250, 1256, 1267, 1281, 1289, 1309, 1313, 1320, 1326, 1338, 1340, 1345, 1351, 1356, 1361, 1365, 1395, 1405, 1410, 1420, 1436, 1488, 1491, 1494, 1497, 1504, 1509, 1513, 2994, 3009, 3016, 3021, 3026, 3032, 3039, 3040, 3049, 3055, 3065, 3067, 3090, 3093, 3094, 3095, 3104, 3115, 3128
Zero-point energy: 194.8 kcal/mol
Entropy at 298.15 K (vibrations below 60 cm^-1 counted as 60): 499.0 J/(mol K)
Rotational constants (GHz): 0.854, 0.302, 0.255